Enthalpies of isomers of C12H10O3, calculated (isolated molecules, 298.15 K, ±0.7 kcal/mol)

isomer: enthalpy above the lowest of these (kcal/mol)
O=C(O)c1ccc2cccc(CO)c2c1: 0.0
CC#CC(=O)C(=O)c1ccc(OC)cc1: 75.9